Electron affinities of radicals, calculated (isolated molecules, 298.15 K, from a machine-learned potential, ±0.5 kcal/mol)

radical,anion,electron affinity (kcal/mol)
CN(C)c1cc(C[NH])n[nH]1,CN(C)c1cc(C[NH-])n[nH]1,18.2
CN(C)c1cc([NH])n[nH]1,CN(C)c1cc([NH-])n[nH]1,28.9
CN(C)c1cc([NH])[nH]n1,CN(C)c1cc([NH-])[nH]n1,35.7
CN(C)C1=N[N]C(N)=C1,CN(C)c1cc(N)[n-]n1,41.8
CN(C)C1=CC(N)=N[N]1,CN(C)c1cc(N)n[n-]1,41.9
CN(C)C1=N[N]C=C1,CN(C)c1cc[n-]n1,48.3
CN(C)C1=CC=N[N]1,CN(C)c1ccn[n-]1,48.3
CN(C)C1=CC(CN)=N[N]1,CN(C)c1cc(CN)n[n-]1,50.2
CN(C)C1=N[N]C(Cl)=C1,CN(C)c1cc(Cl)[n-]n1,56.3
CN(C)C1=CC([N+](=O)[O-])=N[N]1,CN(C)c1cc([N+](=O)[O-])n[n-]1,69.7
COC(=O)c1cc(C([O])=O)n[nH]1,COC(=O)c1cc(C(=O)[O-])n[nH]1,84.4
COC(=O)C1=CC(C(=O)O)=N[N]1,COC(=O)c1cc(C(=O)O)n[n-]1,101.6